Weakest bonds (calculated, gas phase, 298.15 K, machine-learned potential, ±2 kJ/mol)

molecule: weakest bond; bond dissociation enthalpy (kJ/mol)
- N#CCNC(=O)COO: O-O; 184.3
- O=C(CN[N+](=O)[O-])OCF: N-N; 207.9
- CC(=O)OC1CC(=O)N([N+](=O)[O-])C1: N-N; 192.2
- CC#CCC(=O)OO: O-O; 187.9
- O=[N+]([O-])OCCB(O)O: N-O; 167.3
- O=[N+]([O-])OC[SiH3]: N-O; 145.9
- NC(=O)N1CCN([N+](=O)[O-])CC1: N-N; 197.5
- COC(=O)C1CN([N+](=O)[O-])CCO1: N-N; 197.6